Computed bond strengths of CP(C)CC(=O)CO (gas phase, 298.15 K, ±1.9 kJ/mol)

bond: radicals formed, bond dissociation enthalpy (kJ/mol)
C-P: C[P]C + [CH2]C(=O)CO, 288
C-P: [CH3] (methyl radical) + C[P]CC(=O)CO, 310
C-H: CP(C)CC(=O)[CH]O + [H] (hydrogen atom), 339
C-C: CP(C)C[C]=O + [CH2]O, 345
C-C: [CH2]P(C)C + O=[C]CO, 348
C-H: CP(C)[CH]C(=O)CO + [H] (hydrogen atom), 370
C-O: [CH2]C(=O)CP(C)C + [OH] (hydroxyl radical), 379
C-H: [CH2]P(C)CC(=O)CO + [H] (hydrogen atom), 412
O-H: CP(C)CC(=O)C[O] + [H] (hydrogen atom), 449